Conformers (computed, gas phase, atoms numbered as in the SMILES, hydrogens last, from a machine-learned potential, ±0.1 kcal/mol):

O=C(Cc1[nH]cnc1/N=C\c1ccco1)c1cnc2c(n1)SCC2

conformer: shape | energy above the lowest (kcal/mol)
- 1: O1-C2-C3-C4 -89°; C2-C3-C4-N5 70°; N7-C8-N9-C10 -72°; N9-C10-C11-C12 -3°; O1-C2-C16-C17 16° | 0.00
- 2: O1-C2-C3-C4 92°; C2-C3-C4-N5 -66°; N7-C8-N9-C10 66°; N9-C10-C11-C12 9°; O1-C2-C16-C17 -17° | 0.68
- 3: O1-C2-C3-C4 5°; C2-C3-C4-N5 -11°; N7-C8-N9-C10 -2°; N9-C10-C11-C12 0°; O1-C2-C16-C17 1°; hydrogen bond N5-H···O1 2.06 Å | 1.57

O=C(Cc1[nH]ncc1Cl)[C@@H]1CCC[C@@H]2CCCCCC[C@H]21

- 1: O1-C2-C3-C4 -34°; C2-C3-C4-N5 32°; O1-C2-C10-C11 95°; C2 on C10 equatorial; C15 on C14 equatorial; C20 on C21 equatorial; hydrogen bond N5-H···O1 2.16 Å | 0.00
- 2: O1-C2-C3-C4 -9°; C2-C3-C4-N5 11°; O1-C2-C10-C11 78°; C2 on C10 equatorial; C15 on C14 equatorial; C20 on C21 equatorial; hydrogen bond N5-H···O1 2.08 Å | 0.30
- 3: O1-C2-C3-C4 104°; C2-C3-C4-N5 -73°; O1-C2-C10-C11 83°; C2 on C10 equatorial; C15 on C14 equatorial; C20 on C21 equatorial | 1.04
- 4: O1-C2-C3-C4 -20°; C2-C3-C4-N5 27°; O1-C2-C10-C11 90°; C2 on C10 equatorial; C15 on C14 equatorial; C20 on C21 equatorial; hydrogen bond N5-H···O1 2.13 Å | 1.62

O=C(Cc1[nH]ncc1Cl)[C@@H]1CCC[C@H]2CCCCCC[C@@H]21

- 1: O1-C2-C3-C4 -67°; C2-C3-C4-N5 51°; O1-C2-C10-C11 115°; C2 on C10 axial; C15 on C14 equatorial; C20 on C21 equatorial | 0.00
- 2: O1-C2-C3-C4 34°; C2-C3-C4-N5 -34°; O1-C2-C10-C11 118°; C2 on C10 axial; C15 on C14 equatorial; C20 on C21 equatorial; hydrogen bond N5-H···O1 2.15 Å | 0.71
- 3: O1-C2-C3-C4 -69°; C2-C3-C4-N5 53°; O1-C2-C10-C11 119°; C2 on C10 axial; C15 on C14 equatorial; C20 on C21 equatorial | 1.09
- 4: O1-C2-C3-C4 -117°; C2-C3-C4-N5 73°; O1-C2-C10-C11 77°; C2 on C10 axial; C15 on C14 equatorial; C20 on C21 equatorial | 2.04
- 5: O1-C2-C3-C4 80°; C2-C3-C4-N5 -56°; O1-C2-C10-C11 100°; C2 on C10 axial; C15 on C14 equatorial; C20 on C21 equatorial | 2.05

O=C(Cc1[nH]ncc1NCC(F)(F)F)c1nccn1C(F)F

- 1: O1-C2-C3-C4 97°; C2-C3-C4-N5 -78°; C7-C8-N9-C10 12°; C8-N9-C10-C11 179°; N9-C10-C11-F12 -57°; hydrogen bond N9-H···N16 2.06 Å | 0.00
- 2: O1-C2-C3-C4 101°; C2-C3-C4-N5 85°; C7-C8-N9-C10 75°; C8-N9-C10-C11 75°; N9-C10-C11-F12 56° | 0.99
- 3: O1-C2-C3-C4 -77°; C2-C3-C4-N5 55°; C7-C8-N9-C10 -111°; C8-N9-C10-C11 66°; N9-C10-C11-F12 53° | 1.87
- 4: O1-C2-C3-C4 -78°; C2-C3-C4-N5 56°; C7-C8-N9-C10 -114°; C8-N9-C10-C11 64°; N9-C10-C11-F12 -68° | 1.92
- 5: O1-C2-C3-C4 105°; C2-C3-C4-N5 71°; C7-C8-N9-C10 66°; C8-N9-C10-C11 92°; N9-C10-C11-F12 62°; hydrogen bond N5-H···N16 2.18 Å | 1.93